Isomers, calculated (isolated molecules, 298.15 K):

**C13H15BN2O5S (±1.3 kJ/mol)**

| isomer | ΔH relative to the lowest isomer listed (kJ/mol) |
| --- | --- |
| O=C(O[C@@H]1CCCCS[C@@H]1B(O)O)c1cc2cnoc2cn1 | 0 |
| O=C(O[C@@H]1CCCCS[C@H]1B(O)O)c1cc2cnoc2cn1 | 12 |

**C12H14FN (±1 kJ/mol)**

| isomer | ΔH relative to the lowest isomer listed (kJ/mol) |
| --- | --- |
| C/N=C(\Cc1ccc(F)cc1)C1CC1 | 0 |
| C/N=C(/Cc1ccc(F)cc1)C1CC1 | 2 |

**C4H11NO3S2 (±1.9 kJ/mol)**

| isomer | ΔH relative to the lowest isomer listed (kJ/mol) |
| --- | --- |
| CSCS(=O)(=O)NCCO | 0 |
| CSCNS(=O)(=O)CCO | 2 |
| COCNS(=O)(=O)CSC | 28 |
| C[S@@](=O)C[C@@H](N)S(C)(=O)=O | 44 |
| COCS(=O)(=O)NCSC | 55 |

**C7H9NO (±0.8 kJ/mol)**

| isomer | ΔH relative to the lowest isomer listed (kJ/mol) |
| --- | --- |
| C=CC/N=C/C=C/C=O | 0 |
| C=CC/N=C/C=C\C=O | 13 |
| C=CC/N=C\C=C\C=O | 17 |
| C=CC/N=C\C=C/C=O | 30 |

**C6H5ClO2 (±1.7 kJ/mol)**

| isomer | ΔH relative to the lowest isomer listed (kJ/mol) |
| --- | --- |
| O=C(Cl)Cc1ccco1 | 0 |
| C#C[C@@H]1C[C@@H](Cl)OC1=O | 96 |
| C#C/C(O)=C/C(=O)CCl | 148 |

**C15H21NS (±1.1 kJ/mol)**

| isomer | ΔH relative to the lowest isomer listed (kJ/mol) |
| --- | --- |
| C[C@@H](c1ccccn1)[C@]12CCCC[C@H]1SCC2 | 0 |
| C[C@@H](c1ccccn1)[C@@]12CCCC[C@@H]1SCC2 | 12 |
| C[C@@H](c1ccccn1)[C@@]12CCCC[C@H]1SCC2 | 26 |
| C[C@@H](c1ccccn1)[C@]12CCCC[C@@H]1SCC2 | 27 |

**C4H10FNO (±1.4 kJ/mol)**

| isomer | ΔH relative to the lowest isomer listed (kJ/mol) |
| --- | --- |
| CC[C@@](N)(O)CF | 0 |
| N[C@@H](F)CCCO | 2 |
| NCC[C@@H](F)CO | 36 |
| CN(C)C[C@@H](O)F | 44 |
| NCCOCCF | 89 |
| CO[C@@H](CN)CF | 89 |

**C17H21F2NOS (±1.3 kJ/mol)**

| isomer | ΔH relative to the lowest isomer listed (kJ/mol) |
| --- | --- |
| C[C@@H](CCO)[C@@H](CCc1ccsn1)C(F)(F)c1ccccc1 | 0 |
| C[C@@H](CCO)[C@H](CCc1ccsn1)C(F)(F)c1ccccc1 | 1 |